**Conformers, calculated (gas phase, atoms numbered as in the SMILES, hydrogens last, from a machine-learned potential, ±0.1 kcal/mol)**

**CC(C)(C)/C=N\CCCl**

conformer: shape | relative energy (kcal/mol)
1: C1-C2-C5-N6 47°; C5-N6-C7-C8 158°; N6-C7-C8-Cl9 178° | 0.00
2: C1-C2-C5-N6 -57°; C5-N6-C7-C8 -136°; N6-C7-C8-Cl9 71° | 0.08
3: C1-C2-C5-N6 175°; C5-N6-C7-C8 -111°; N6-C7-C8-Cl9 -177° | 0.32
4: C1-C2-C5-N6 -80°; C5-N6-C7-C8 169°; N6-C7-C8-Cl9 71° | 1.59
5: C1-C2-C5-N6 -110°; C5-N6-C7-C8 90°; N6-C7-C8-Cl9 175° | 1.92

**CNC(=O)[C@]12CC[C@H](C)[C@]1(S)[C@@](Br)(C(=O)O)[C@H](OC)C2**

1: C1-N2-C3-O4 11°; N2-C3-C5-C6 -142°; C8-C10-S11-H33 -54°; C10-C12-C14-O15 -37°; C12-C14-O16-H34 177°; hydrogen bond N2-H···O18 1.97 Å | 0.00
2: C1-N2-C3-O4 12°; N2-C3-C5-C6 -144°; C8-C10-S11-H33 -57°; C10-C12-C14-O15 -35°; C12-C14-O16-H34 176°; hydrogen bond N2-H···O18 2.00 Å | 1.43
3: C1-N2-C3-O4 13°; N2-C3-C5-C6 -142°; C8-C10-S11-H33 -65°; C10-C12-C14-O15 -20°; C12-C14-O16-H34 8°; hydrogen bond N2-H···O18 2.19 Å; hydrogen bond O16-H···O18 2.20 Å | 3.83
4: C1-N2-C3-O4 12°; N2-C3-C5-C6 -143°; C8-C10-S11-H33 165°; C10-C12-C14-O15 -49°; C12-C14-O16-H34 177°; hydrogen bond N2-H···O18 2.06 Å | 4.72